# Proton affinities, computed (isolated molecules, 298.15 K, ±0.02 eV)

## CC(C)CC(C)N(C)C

| ion formed | atom | proton affinity (eV) |
| --- | --- | --- |
| CC(C)CC(C)[NH+](C)C | N | 10.155 |

## CC(C)CC(C)O

| ion formed | atom | proton affinity (eV) |
| --- | --- | --- |
| CC(C)CC(C)[OH2+] | O | 8.430 |

## CC(C)CN(C)C

| ion formed | atom | proton affinity (eV) |
| --- | --- | --- |
| CC(C)C[NH+](C)C | N | 10.029 |

## CC(C)N[N+](=O)[O-]

| ion formed | atom | proton affinity (eV) |
| --- | --- | --- |
| CC(C)[NH2+][N+](=O)[O-] | N | 8.264 |

## CC(C)OP(=O)(O)O

| ion formed | atom | proton affinity (eV) |
| --- | --- | --- |
| CC(C)OP(O)(O)=[OH+] | O | 9.015 |
| CC(C)[OH+]P(=O)(O)O | O | 7.885 |
| CC(C)OP(=O)(O)[OH2+] | O | 7.515 |

## CC(C)OS(=O)(=O)O

| ion formed | atom | proton affinity (eV) |
| --- | --- | --- |
| CC(C)OS(=O)(O)=[OH+] | O | 7.995 |
| CC(C)[OH+]S(=O)(=O)O | O | 7.437 |
| CC(C)OS(=O)(=O)[OH2+] | O | 7.333 |